Geometry and vibrations (computed, isolated molecules, Å, at the energy minimum)

Cc1cccc(S(=O)(=O)NCc2ccccc2)c1, C14H15NO2S:

Vibrational wavenumbers, cm⁻¹: 28, 31, 39, 57, 65, 89, 158, 180, 195, 215, 252, 295, 326, 332, 350, 408, 419, 430, 450, 465, 510, 524, 533, 574, 595, 627, 662, 699, 703, 710, 758, 792, 801, 856, 860, 897, 912, 926, 937, 988, 997, 1005, 1009, 1010, 1019, 1022, 1047, 1067, 1076, 1109, 1112, 1121, 1173, 1185, 1187, 1197, 1240, 1249, 1264, 1315, 1318, 1340, 1344, 1367, 1400, 1415, 1441, 1455, 1488, 1493, 1499, 1505, 1517, 1534, 1630, 1636, 1650, 1655, 3040, 3047, 3096, 3108, 3128, 3174, 3176, 3178, 3186, 3196, 3196, 3201, 3205, 3212, 3567
Zero-point energy: 166.5 kcal/mol
Entropy at 298.15 K (vibrations below 60 cm^-1 counted as 60): 539.6 J/(mol K)
Rotational constants (GHz): 0.515, 0.423, 0.304

33
C14H15NO2S
S 0.4144 0.5313 -2.6367
H -1.5833 -0.6142 -0.9707
C -0.4093 1.1517 -1.2105
H 2.4040 0.5457 0.6660
H -0.4666 -3.4094 1.4015
C 0.7918 -2.3559 0.0183
C -1.6472 2.0970 1.0554
N 1.9492 0.2730 -2.0939
C 1.6089 -1.2509 -0.1935
H -2.5640 -0.9682 1.5846
H -3.3895 0.4799 2.1686
C 2.2736 -1.0422 -1.5293
O -0.1975 -0.7145 -2.9819
H 3.3572 -1.0573 -1.4116
C -1.3547 0.3648 -0.5726
H -0.1418 -1.7646 3.2230
C 1.1589 -0.5095 2.0603
H 1.2979 0.2151 2.8504
H 0.6565 3.0164 -1.2674
C -0.7033 2.8880 0.4005
H -3.8466 -0.2401 0.6243
C -0.0753 2.4203 -0.7418
C 0.1659 -2.5461 1.2478
H -0.4623 3.8687 0.7853
H 2.5912 0.6032 -2.8018
H 0.6299 -3.0591 -0.7882
C 0.3467 -1.6221 2.2691
C -1.9884 0.8346 0.5801
H 1.9901 -1.8467 -2.2094
C 1.7892 -0.3282 0.8373
H -2.1279 2.4727 1.9493
C -3.0055 -0.0190 1.2811
O 0.5379 1.5855 -3.5934

N#CCNS(=O)(=O)c1cccc(Cl)c1, C8H7ClN2O2S:

Vibrational wavenumbers, cm⁻¹: 28, 39, 53, 114, 141, 187, 200, 222, 263, 323, 330, 345, 379, 420, 437, 468, 495, 555, 567, 605, 629, 685, 692, 798, 802, 840, 909, 919, 934, 1001, 1013, 1018, 1102, 1107, 1126, 1149, 1185, 1209, 1264, 1293, 1333, 1369, 1408, 1446, 1467, 1481, 1501, 1624, 1628, 2292, 3085, 3134, 3199, 3211, 3220, 3222, 3574
Zero-point energy: 91.6 kcal/mol
Entropy at 298.15 K (vibrations below 60 cm^-1 counted as 60): 476.9 J/(mol K)
Rotational constants (GHz): 0.835, 0.402, 0.372

21
C8H7ClN2O2S
O 1.3161 1.2738 -2.4321
H -1.5899 -3.4787 0.3631
H 2.3626 1.3761 -0.1266
H -0.0137 2.5941 1.1456
S 0.4709 1.4581 -1.3026
N 0.7375 -0.1104 2.6454
C -1.4646 -0.1501 -0.2686
C 0.9540 2.1068 1.2472
C 0.0662 -2.4668 -0.5729
C -1.1917 -2.5369 0.0170
C 0.5703 -1.2511 -1.0122
Cl -3.5184 -1.4706 0.8656
H 0.6502 -3.3676 -0.6904
C 0.8089 0.8719 2.0399
C -1.9476 -1.3805 0.1558
C -0.2010 -0.1047 -0.8445
O -0.5934 2.4045 -1.2741
H -2.0560 0.7474 -0.1676
N 1.4905 1.8847 -0.0829
H 1.5373 -1.1866 -1.4898
H 1.6118 2.7866 1.7847

N#CCNS(=O)(=O)c1cccc(N)c1, C8H9N3O2S:

Vibrational wavenumbers, cm⁻¹: 29, 54, 56, 113, 164, 193, 218, 228, 294, 309, 322, 334, 345, 407, 443, 469, 506, 534, 563, 564, 596, 631, 635, 695, 717, 799, 822, 881, 909, 910, 917, 992, 1010, 1018, 1088, 1108, 1126, 1141, 1186, 1203, 1262, 1303, 1339, 1356, 1366, 1404, 1463, 1481, 1488, 1524, 1631, 1650, 1673, 2290, 3082, 3132, 3180, 3184, 3202, 3225, 3573, 3575, 3678
Zero-point energy: 108.1 kcal/mol
Entropy at 298.15 K (vibrations below 60 cm^-1 counted as 60): 475.7 J/(mol K)
Rotational constants (GHz): 0.909, 0.528, 0.453

23
C8H9N3O2S
H 1.5942 3.1266 1.9655
H -0.2406 0.0076 -2.8045
C 0.6001 0.7701 2.3259
H 0.8197 -2.2537 -3.0510
O -2.3288 -1.8477 -0.9885
C 0.1102 -0.5239 2.2710
C -0.4328 1.2689 0.2128
N 2.4930 -0.8602 -0.7914
C 0.4446 -1.8477 -2.1137
C -0.6483 -0.9519 1.1851
N 0.7745 2.9990 1.3967
H 0.3234 -1.2079 3.0797
H 0.8483 3.4871 0.5205
S -1.7507 -0.5770 -1.2738
H -0.0196 -2.6630 -1.5621
C 0.3346 1.6845 1.2988
H -1.0443 -1.9539 1.1255
H -0.6778 1.9575 -0.5854
C -0.9016 -0.0397 0.1696
O -2.5023 0.5088 -1.8067
C 1.5886 -1.3159 -1.3494
H 1.1912 1.0879 3.1747
N -0.5756 -0.8555 -2.3994

N#CCNS(=O)(=O)c1cccc([N+](=O)[O-])c1, C8H7N3O4S:

Vibrational wavenumbers, cm⁻¹: 25, 39, 46, 58, 117, 130, 173, 200, 224, 253, 296, 323, 346, 367, 407, 429, 452, 483, 538, 544, 563, 599, 627, 674, 687, 747, 770, 824, 829, 895, 908, 946, 963, 1013, 1014, 1019, 1095, 1108, 1125, 1157, 1183, 1212, 1266, 1299, 1342, 1369, 1386, 1411, 1461, 1468, 1480, 1505, 1596, 1632, 1659, 2292, 3086, 3136, 3202, 3216, 3237, 3238, 3576
Zero-point energy: 99.0 kcal/mol
Entropy at 298.15 K (vibrations below 60 cm^-1 counted as 60): 504.7 J/(mol K)
Rotational constants (GHz): 0.789, 0.348, 0.330

23
C8H7N3O4S
O 3.1255 0.4698 2.8301
N 2.7782 0.0230 1.7484
C 1.5763 0.6040 1.1310
O 3.3479 -0.8675 1.1382
C -0.6787 1.6929 -0.0174
H -0.7787 2.9369 1.7248
H -0.5058 -2.6116 -1.3587
C 1.1698 0.1227 -0.1020
C -1.3521 -1.9770 0.4634
H 1.7279 -0.6507 -0.6061
H -2.6360 -0.5594 -1.4907
H 1.2517 1.9322 2.7680
S -0.5929 0.0191 -2.1746
C -1.4513 -2.2209 -0.9878
C -0.2401 2.1509 1.2173
O -1.2592 1.0636 -2.8733
H -1.5504 2.1222 -0.4905
H -2.2139 -2.9771 -1.1611
C 0.8931 1.6008 1.8065
N -1.7831 -1.0332 -1.7534
C 0.0260 0.6767 -0.6594
O 0.4456 -0.7670 -2.7484
N -1.2998 -1.7503 1.5958

N#CCNS(=O)(=O)c1ccccc1, C8H8N2O2S:

Vibrational wavenumbers, cm⁻¹: 31, 53, 56, 115, 189, 198, 222, 316, 321, 345, 369, 406, 442, 472, 535, 561, 595, 622, 627, 700, 735, 764, 824, 862, 909, 949, 997, 1014, 1015, 1018, 1046, 1100, 1119, 1127, 1178, 1197, 1209, 1265, 1328, 1347, 1369, 1405, 1464, 1480, 1483, 1517, 1632, 1637, 2291, 3084, 3134, 3190, 3198, 3205, 3213, 3218, 3576
Zero-point energy: 97.6 kcal/mol
Entropy at 298.15 K (vibrations below 60 cm^-1 counted as 60): 451.4 J/(mol K)
Rotational constants (GHz): 1.015, 0.691, 0.533

21
C8H8N2O2S
S -0.2901 -1.7381 0.9235
H -1.2898 2.3128 -2.8073
N 0.6280 -0.9941 2.0724
C -0.1301 0.5676 -2.3592
C -1.6449 0.4267 -0.0192
C 0.1099 -0.4540 -1.4474
H 0.4516 0.6229 -3.2676
O -1.4962 -2.0820 1.5965
H -2.6424 2.1764 -0.7440
H 0.0727 -0.3988 2.6707
N 1.8737 1.9389 0.6917
H 0.8629 -1.2063 -1.6311
H -2.2364 0.3440 0.8817
O 0.5592 -2.7071 0.3144
H 2.3889 -1.1829 1.0091
C -0.6470 -0.5087 -0.2827
C 1.9121 0.8663 1.1212
C 1.9376 -0.4850 1.7118
H 2.5647 -0.4576 2.6005
C -1.8725 1.4433 -0.9352
C -1.1120 1.5159 -2.0997